Calculated geometry and vibrations (gas phase, Å, at the energy minimum):

**CO[C@H]1[C@@H](CN)C[C@H](C)[C@@]1(/C=N\O)S(=O)(=O)Nc1nnon1, C10H18N6O5S**

Harmonic vibrations (cm^-1): 13, 33, 41, 51, 66, 102, 116, 124, 136, 169, 170, 174, 178, 206, 210, 230, 251, 255, 274, 287, 303, 312, 319, 351, 354, 388, 392, 407, 418, 489, 518, 526, 550, 573, 578, 647, 671, 700, 728, 752, 763, 787, 834, 842, 861, 867, 882, 902, 917, 931, 937, 948, 977, 989, 1000, 1031, 1052, 1062, 1100, 1105, 1117, 1128, 1148, 1169, 1185, 1187, 1200, 1209, 1227, 1239, 1255, 1270, 1312, 1326, 1352, 1358, 1368, 1376, 1395, 1398, 1405, 1421, 1428, 1436, 1445, 1484, 1488, 1501, 1507, 1508, 1516, 1517, 1522, 1629, 1647, 1692, 2986, 3025, 3038, 3043, 3054, 3059, 3071, 3104, 3112, 3120, 3132, 3138, 3165, 3206, 3495, 3524, 3613, 3833
Zero-point energy: 198.6 kcal/mol
Entropy at 298.15 K (vibrations below 60 cm^-1 counted as 60): 639.0 J/(mol K)
Rotational constants (GHz): 0.373, 0.252, 0.209

40
CO[C@H]1[C@@H](CN)C[C@H](C)[C@@]1(/C=N\O)S(=O)(=O)Nc1nnon1
N 4.304 -1.501 0.542
C -0.953 0.876 -0.296
C -0.942 -1.437 -1.159
N -2.987 -0.125 1.894
O -3.029 1.248 1.670
H 0.918 -3.234 0.080
O 0.240 1.617 -0.571
O 0.444 -0.434 3.192
H 0.835 0.291 -3.985
C -0.669 -0.157 0.822
H 0.972 3.489 -0.828
H -1.798 -2.049 -0.865
C -0.852 0.483 -2.845
H 1.817 1.231 0.642
C 0.017 3.023 -0.596
H -1.091 1.547 -2.966
H -0.447 -1.915 -2.001
C 0.016 -1.297 0.025
S 0.345 0.533 2.155
H -0.585 -3.157 0.977
N 0.564 0.177 -3.019
C -1.387 -0.002 -1.498
H -0.336 3.369 0.375
N 3.516 -0.553 0.299
H 0.878 -2.454 1.665
O 4.107 -1.904 1.845
N 3.148 -1.122 2.422
H 1.124 0.805 -2.461
C 2.796 -0.323 1.457
C -1.913 -0.694 1.501
H -2.477 0.047 -1.548
H -1.399 -0.051 -3.623
H -1.912 -1.750 1.729
H -1.727 1.574 0.000
N 1.872 0.696 1.505
H -0.705 3.287 -1.371
H 0.944 -0.880 -0.375
O -0.101 1.860 2.399
C 0.323 -2.603 0.740
H -3.868 1.490 2.070

**O=C(O)/C=C/c1cccc(C(=O)O)c1, C10H8O4**

Harmonic vibrations (cm^-1): 22, 49, 72, 86, 123, 161, 176, 246, 279, 338, 381, 419, 484, 501, 533, 576, 596, 616, 644, 667, 691, 742, 758, 775, 833, 884, 931, 939, 957, 974, 1009, 1017, 1017, 1099, 1118, 1160, 1186, 1194, 1237, 1286, 1312, 1344, 1350, 1392, 1403, 1474, 1523, 1633, 1653, 1695, 1797, 1802, 3164, 3181, 3203, 3207, 3219, 3221, 3775, 3778
Zero-point energy: 102.8 kcal/mol
Entropy at 298.15 K (vibrations below 60 cm^-1 counted as 60): 468.0 J/(mol K)
Rotational constants (GHz): 1.354, 0.313, 0.254

22
O=C(O)/C=C/c1cccc(C(=O)O)c1
H 0.419 -0.225 1.318
O -1.074 4.140 1.859
O -1.645 4.178 -0.309
C -0.670 2.203 0.623
C 0.090 -1.744 -2.221
H 0.976 -3.506 -1.346
H -1.427 5.034 1.780
H 1.775 -2.773 2.966
C -0.693 1.503 -0.518
H -0.291 1.813 1.556
H -1.098 2.003 -1.391
H -0.003 -2.169 -3.210
H -0.761 0.143 -2.785
C -1.182 3.585 0.633
C 1.334 -2.772 1.159
C -0.337 -0.443 -1.981
O 1.732 -3.898 1.007
C 0.320 -0.634 0.324
C -0.228 0.130 -0.711
C 0.748 -1.933 0.084
C 0.635 -2.494 -1.190
O 1.381 -2.143 2.351